## Enthalpies of isomers (calculated, isolated molecules, 298.15 K)

### C4H7ClO3S (±0.8 kJ/mol)

isomer: relative enthalpy (kJ/mol)
CS(=O)(=O)[C@H]1O[C@@H]1CCl: 0
CS(=O)(=O)[C@H]1O[C@H]1CCl: 7

### C7H13BN2O4 (±1 kJ/mol)

O=C/C(=N/O)[C@H]1CC[C@H](B(O)O)CN1: 0
O=C/C(=N\O)[C@H]1CC[C@H](B(O)O)CN1: 9

### C9H14BrN5O2S2 (±1.2 kJ/mol)

N[C@H](/N=N/[C@H]1CCO[C@]1(S)CO)Nc1scnc1Br: 0
N[C@H](/N=N/[C@H]1CCO[C@@]1(S)CO)Nc1scnc1Br: 7
N[C@H](/N=N/[C@@H]1CCO[C@@]1(S)CO)Nc1scnc1Br: 12

### C5H9NO2Si (±1.7 kJ/mol)

OCCc1cc([SiH3])no1: 0
COCc1cc([SiH3])on1: 49
COCc1cc([SiH3])no1: 52

### C15H27ClN4 (±1.3 kJ/mol)

CC(C)(C)[C@H]1N[C@H]2[C@@H](NC/N=C/C3CC3)CC[C@@]2(Cl)N1: 0
CC(C)(C)[C@H]1N[C@H]2[C@H](NC/N=C/C3CC3)CC[C@@]2(Cl)N1: 11
CC(C)(C)[C@H]1N[C@H]2[C@@H](NC/N=C\C3CC3)CC[C@@]2(Cl)N1: 18
CC(C)(C)[C@H]1N[C@H]2[C@H](NC/N=C/C3CC3)CC[C@]2(Cl)N1: 49

### C11H12F3NO3S (±1.2 kJ/mol)

C=C/C=C/[C@]1(C(N)=O)SC[C@]1(OC(F)(F)F)C(C)=O: 0
C=C/C=C/[C@]1(C(N)=O)SC[C@@]1(OC(F)(F)F)C(C)=O: 6
C=C/C=C\[C@]1(C(N)=O)SC[C@@]1(OC(F)(F)F)C(C)=O: 17
C=C/C=C\[C@]1(C(N)=O)SC[C@]1(OC(F)(F)F)C(C)=O: 17

### C18H24N2O2 (±4 kJ/mol)

O=C[C@H]1CC[C@H]2[C@@H](CCC[C@@H]2NC(=O)Nc2ccccc2)C1: 0
O=C(Oc1ccccc1)[C@H]1C[C@H]2CCCN[C@H]3CC[C@@]23CN1: 182

### C13H16ClF3N4S (±1.3 kJ/mol)

CC[C@H]1S[C@@](Cl)(C#N)c2nc(CN)n(C)c2[C@@]1(C)C(F)(F)F: 0
CC[C@H]1S[C@](Cl)(C#N)c2nc(CN)n(C)c2[C@@]1(C)C(F)(F)F: 0
CC[C@H]1S[C@](Cl)(C#N)c2nc(CN)n(C)c2[C@]1(C)C(F)(F)F: 1
CC[C@H]1S[C@@](Cl)(C#N)c2nc(CN)n(C)c2[C@]1(C)C(F)(F)F: 2